## Conformers (calculated, gas phase, atoms numbered as in the SMILES, hydrogens last, ±0.004 eV)

### CC(=O)CC(C)(C)c1nn[nH]c1NCC#N

conformer	shape	relative energy (eV)
1	C1-C2-C4-C5 -179°; C2-C4-C5-C6 -61°; C4-C5-C8-N9 85°; N11-C12-N13-C14 88°; C12-N13-C14-C15 -71°; hydrogen bond N13-H···O3 2.01 Å	0.000
2	C1-C2-C4-C5 -169°; C2-C4-C5-C6 -67°; C4-C5-C8-N9 73°; N11-C12-N13-C14 -63°; C12-N13-C14-C15 74°	0.004
3	C1-C2-C4-C5 -112°; C2-C4-C5-C6 164°; C4-C5-C8-N9 76°; N11-C12-N13-C14 -67°; C12-N13-C14-C15 72°	0.015
4	C1-C2-C4-C5 -114°; C2-C4-C5-C6 164°; C4-C5-C8-N9 89°; N11-C12-N13-C14 88°; C12-N13-C14-C15 -70°; hydrogen bond N13-H···O3 2.08 Å	0.028
5	C1-C2-C4-C5 -64°; C2-C4-C5-C6 89°; C4-C5-C8-N9 135°; N11-C12-N13-C14 -48°; C12-N13-C14-C15 74°	0.071

### CC(=O)CC(C)(C)n1cnnn1

conformer	shape	relative energy (eV)
1	C1-C2-C4-C5 164°; C2-C4-C5-C6 67°; C4-C5-N8-C9 120°	0.000
2	C1-C2-C4-C5 106°; C2-C4-C5-C6 -171°; C4-C5-N8-C9 106°	0.003
3	C1-C2-C4-C5 -177°; C2-C4-C5-C6 61°; C4-C5-N8-C9 119°	0.027
4	C1-C2-C4-C5 180°; C2-C4-C5-C6 63°; C4-C5-N8-C9 -180°	0.081
5	C1-C2-C4-C5 -101°; C2-C4-C5-C6 -61°; C4-C5-N8-C9 89°	0.096

### CC(=O)C[C@@](C)(C[C@@H](C)c1ccccc1)[C@@H]1S[C@H]1P(C)C

conformer	shape	relative energy (eV)
1	C1-C2-C4-C5 -178°; C2-C4-C5-C6 -63°; C4-C5-C7-C8 71°; C5-C7-C8-C9 173°; C7-C8-C10-C11 122°	0.000
2	C1-C2-C4-C5 166°; C2-C4-C5-C6 66°; C4-C5-C7-C8 -44°; C5-C7-C8-C9 173°; C7-C8-C10-C11 120°	0.052
3	C1-C2-C4-C5 162°; C2-C4-C5-C6 -58°; C4-C5-C7-C8 38°; C5-C7-C8-C9 65°; C7-C8-C10-C11 78°	0.117
4	C1-C2-C4-C5 176°; C2-C4-C5-C6 61°; C4-C5-C7-C8 61°; C5-C7-C8-C9 166°; C7-C8-C10-C11 -57°	0.119
5	C1-C2-C4-C5 81°; C2-C4-C5-C6 165°; C4-C5-C7-C8 -44°; C5-C7-C8-C9 171°; C7-C8-C10-C11 121°	0.158